Conformers (computed, isolated molecules, atoms numbered as in the SMILES, hydrogens last, from a machine-learned potential, ±0.1 kcal/mol)

C#CCC(=O)OCNC(C)=O

{"conformer": "1", "shape": "C2-C3-C4-O5 -3°; C3-C4-O6-C7 179°; C4-O6-C7-N8 68°; O6-C7-N8-C9 92°; C7-N8-C9-C10 -174°", "energy_above_the_lowest_kcal_per_mol": 0.00}
{"conformer": "2", "shape": "C2-C3-C4-O5 -5°; C3-C4-O6-C7 180°; C4-O6-C7-N8 -68°; O6-C7-N8-C9 -92°; C7-N8-C9-C10 174°", "energy_above_the_lowest_kcal_per_mol": 0.01}
{"conformer": "3", "shape": "C2-C3-C4-O5 -112°; C3-C4-O6-C7 -177°; C4-O6-C7-N8 -69°; O6-C7-N8-C9 -90°; C7-N8-C9-C10 173°", "energy_above_the_lowest_kcal_per_mol": 0.35}
{"conformer": "4", "shape": "C2-C3-C4-O5 -120°; C3-C4-O6-C7 -178°; C4-O6-C7-N8 -68°; O6-C7-N8-C9 -93°; C7-N8-C9-C10 175°", "energy_above_the_lowest_kcal_per_mol": 0.38}
{"conformer": "5", "shape": "C2-C3-C4-O5 -6°; C3-C4-O6-C7 177°; C4-O6-C7-N8 -180°; O6-C7-N8-C9 85°; C7-N8-C9-C10 -174°", "energy_above_the_lowest_kcal_per_mol": 2.81}

C1CCS[C@H]2CCC[C@H]3CNC[C@]32CC1

{"conformer": "1", "shape": "S4 on C5 equatorial; C10 on C9 equatorial; C12 on C13 axial; C14 on C13 equatorial", "energy_above_the_lowest_kcal_per_mol": 0.00}
{"conformer": "2", "shape": "S4 on C5 equatorial; C10 on C9 equatorial; C12 on C13 axial; C14 on C13 equatorial", "energy_above_the_lowest_kcal_per_mol": 0.64}
{"conformer": "3", "shape": "S4 on C5 equatorial; C10 on C9 equatorial; C12 on C13 axial; C14 on C13 equatorial", "energy_above_the_lowest_kcal_per_mol": 2.25}
{"conformer": "4", "shape": "differs in other angles", "energy_above_the_lowest_kcal_per_mol": 2.26}
{"conformer": "5", "shape": "differs in other angles", "energy_above_the_lowest_kcal_per_mol": 3.18}

C1CCS[C@H]2CCC[C@@H]3CNC[C@]32CC1

{"conformer": "1", "shape": "differs in other angles", "energy_above_the_lowest_kcal_per_mol": 0.00}
{"conformer": "2", "shape": "differs in other angles", "energy_above_the_lowest_kcal_per_mol": 0.98}

CC#CCOC(=O)CC#CC

{"conformer": "1", "shape": "C3-C4-O5-C6 180°; C4-O5-C6-O7 0°; O5-C6-C8-C9 -180°", "energy_above_the_lowest_kcal_per_mol": 0.00}
{"conformer": "2", "shape": "C3-C4-O5-C6 -82°; C4-O5-C6-O7 -4°; O5-C6-C8-C9 168°", "energy_above_the_lowest_kcal_per_mol": 0.10}
{"conformer": "3", "shape": "C3-C4-O5-C6 -82°; C4-O5-C6-O7 -4°; O5-C6-C8-C9 168°", "energy_above_the_lowest_kcal_per_mol": 0.10}
{"conformer": "4", "shape": "C3-C4-O5-C6 180°; C4-O5-C6-O7 -2°; O5-C6-C8-C9 -66°", "energy_above_the_lowest_kcal_per_mol": 0.30}
{"conformer": "5", "shape": "C3-C4-O5-C6 -178°; C4-O5-C6-O7 0°; O5-C6-C8-C9 -43°", "energy_above_the_lowest_kcal_per_mol": 0.42}

FC(F)(F)c1ccc([SiH2]OCC2CCC2)cc1

{"conformer": "1", "shape": "F1-C2-C5-C6 -27°; C7-C8-Si9-O10 -134°; C8-Si9-O10-C11 60°; Si9-O10-C11-C12 -161°; O10-C11-C12-C13 -52°", "energy_above_the_lowest_kcal_per_mol": 0.00}
{"conformer": "2", "shape": "F1-C2-C5-C6 151°; C7-C8-Si9-O10 -50°; C8-Si9-O10-C11 -58°; Si9-O10-C11-C12 154°; O10-C11-C12-C13 -174°", "energy_above_the_lowest_kcal_per_mol": 0.11}
{"conformer": "3", "shape": "F1-C2-C5-C6 147°; C7-C8-Si9-O10 61°; C8-Si9-O10-C11 76°; Si9-O10-C11-C12 -101°; O10-C11-C12-C13 80°", "energy_above_the_lowest_kcal_per_mol": 0.29}
{"conformer": "4", "shape": "F1-C2-C5-C6 -92°; C7-C8-Si9-O10 -120°; C8-Si9-O10-C11 65°; Si9-O10-C11-C12 -92°; O10-C11-C12-C13 -166°", "energy_above_the_lowest_kcal_per_mol": 0.36}
{"conformer": "5", "shape": "F1-C2-C5-C6 89°; C7-C8-Si9-O10 -131°; C8-Si9-O10-C11 65°; Si9-O10-C11-C12 -172°; O10-C11-C12-C13 -65°", "energy_above_the_lowest_kcal_per_mol": 0.60}

CC(=O)c1cnn(C(=O)[C@H]2CNCc3ccccc32)c1

{"conformer": "1", "shape": "C1-C2-C4-C5 179°; N6-N7-C8-O9 176°; N7-C8-C10-C11 144°; hydrogen bond N12-H···O9 2.28 Å", "energy_above_the_lowest_kcal_per_mol": 0.00}
{"conformer": "2", "shape": "C1-C2-C4-C5 180°; N6-N7-C8-O9 178°; N7-C8-C10-C11 89°", "energy_above_the_lowest_kcal_per_mol": 0.70}
{"conformer": "3", "shape": "C1-C2-C4-C5 0°; N6-N7-C8-O9 176°; N7-C8-C10-C11 143°; hydrogen bond N12-H···O9 2.29 Å", "energy_above_the_lowest_kcal_per_mol": 0.79}
{"conformer": "4", "shape": "C1-C2-C4-C5 180°; N6-N7-C8-O9 -174°; N7-C8-C10-C11 71°", "energy_above_the_lowest_kcal_per_mol": 1.63}
{"conformer": "5", "shape": "C1-C2-C4-C5 180°; N6-N7-C8-O9 -178°; N7-C8-C10-C11 -69°", "energy_above_the_lowest_kcal_per_mol": 2.37}